Bond dissociation enthalpy by substituent (computed, isolated molecules, 298.15 K, machine-learned potential, ±0.5 kcal/mol):

substituent: molecule, product, bond dissociation enthalpy (kcal/mol)
methylsulfonyl: CC(C)(C)CC(N)CS(C)(=O)=O, [CH2]C(C)(C)C + CS(=O)(=O)C[CH]N, 77.6
tert-butyl: CC(C)(C)CC(N)CC(C)(C)C, [CH2]C(C)(C)C + CC(C)(C)C[CH]N, 78.2
acetoxy: CC(=O)OCC(N)CC(C)(C)C, CC(=O)OC[CH]N + [CH2]C(C)(C)C, 78.4
chloro: CC(C)(C)CC(N)CCl, [CH2]C(C)(C)C + N[CH]CCl, 78.7
mercapto: CC(C)(C)CC(N)CS, [CH2]C(C)(C)C + N[CH]CS, 79.3
methylthio: CSCC(N)CC(C)(C)C, CSC[CH]N + [CH2]C(C)(C)C, 79.4
amino: CC(C)(C)CC(N)CN, [CH2]C(C)(C)C + N[CH]CN, 80.0
fluoro: CC(C)(C)CC(N)CF, [CH2]C(C)(C)C + N[CH]CF, 80.0
acetyl: CC(=O)CC(N)CC(C)(C)C, CC(=O)C[CH]N + [CH2]C(C)(C)C, 80.1
aminomethyl: CC(C)(C)CC(N)CCN, [CH2]C(C)(C)C + N[CH]CCN, 80.2
H: CC(N)CC(C)(C)C, C[CH]N + [CH2]C(C)(C)C, 80.5
ethyl: CCCC(N)CC(C)(C)C, CCC[CH]N + [CH2]C(C)(C)C, 80.6
vinyl: C=CCC(N)CC(C)(C)C, C=CC[CH]N + [CH2]C(C)(C)C, 80.6
methyl: CCC(N)CC(C)(C)C, CC[CH]N + [CH2]C(C)(C)C, 80.8
methoxy: COCC(N)CC(C)(C)C, COC[CH]N + [CH2]C(C)(C)C, 81.1
phenyl: CC(C)(C)CC(N)Cc1ccccc1, [CH2]C(C)(C)C + N[CH]Cc1ccccc1, 81.1
carbamoyl: CC(C)(C)CC(N)CC(N)=O, [CH2]C(C)(C)C + N[CH]CC(N)=O, 81.2
cyano: CC(C)(C)CC(N)CC#N, [CH2]C(C)(C)C + N#CC[CH]N, 81.6
hydroxymethyl: CC(C)(C)CC(N)CCO, [CH2]C(C)(C)C + N[CH]CCO, 81.8
hydroxy: CC(C)(C)CC(N)CO, [CH2]C(C)(C)C + N[CH]CO, 82.4

substituent: molecule | product | bond dissociation enthalpy (kcal/mol)
2-hydroxyethyl: CC(C)(C)c1ncccc1CCO | CC(C)(C)c1ncc[c]c1CCO + [H] | 111.1
aminomethyl: CC(C)(C)c1ncccc1CN | CC(C)(C)c1ncc[c]c1CN + [H] | 111.2
mercapto: CC(C)(C)c1ncccc1S | CC(C)(C)c1ncc[c]c1S + [H] | 111.2
dimethylamino: CN(C)c1cccnc1C(C)(C)C | CN(C)c1[c]ccnc1C(C)(C)C + [H] | 111.3
methoxy: COc1cccnc1C(C)(C)C | COc1[c]ccnc1C(C)(C)C + [H] | 111.3
methyl: Cc1cccnc1C(C)(C)C | Cc1[c]ccnc1C(C)(C)C + [H] | 111.4
carbamoyl: CC(C)(C)c1ncccc1C(N)=O | CC(C)(C)c1ncc[c]c1C(N)=O + [H] | 111.5
H: 2-tert-butylpyridine, CC(C)(C)c1ccccn1 | CC(C)(C)c1c[c]ccn1 + [H] | 111.6
benzyl: CC(C)(C)c1ncccc1Cc1ccccc1 | CC(C)(C)c1ncc[c]c1Cc1ccccc1 + [H] | 111.7
methylsulfonyl: CC(C)(C)c1ncccc1S(C)(=O)=O | CC(C)(C)c1ncc[c]c1S(C)(=O)=O + [H] | 111.8
amino: CC(C)(C)c1ncccc1N | CC(C)(C)c1ncc[c]c1N + [H] | 112.1
methoxycarbonyl: COC(=O)c1cccnc1C(C)(C)C | COC(=O)c1[c]ccnc1C(C)(C)C + [H] | 112.3
carboxy: CC(C)(C)c1ncccc1C(=O)O | CC(C)(C)c1ncc[c]c1C(=O)O + [H] | 112.5
formyl: CC(C)(C)c1ncccc1C=O | CC(C)(C)c1ncc[c]c1C=O + [H] | 113.0
fluoro: CC(C)(C)c1ncccc1F | CC(C)(C)c1ncc[c]c1F + [H] | 114.5

substituent: molecule, product, bond dissociation enthalpy (kcal/mol)
vinyl: C=CC(O)Cl, C=C[CH]Cl + [OH], 81.7
4-aminophenyl: Nc1ccc(C(O)Cl)cc1, Nc1ccc([CH]Cl)cc1 + [OH], 83.5
4-(trifluoromethyl)phenyl: OC(Cl)c1ccc(C(F)(F)F)cc1, [OH] + FC(F)(F)c1ccc([CH]Cl)cc1, 83.6
4-methylphenyl: Cc1ccc(C(O)Cl)cc1, Cc1ccc([CH]Cl)cc1 + [OH], 83.8
phenyl: OC(Cl)c1ccccc1, [OH] + Cl[CH]c1ccccc1, 83.9
4-methoxyphenyl: COc1ccc(C(O)Cl)cc1, COc1ccc([CH]Cl)cc1 + [OH], 84.0
formyl: O=CC(O)Cl, O=C[CH]Cl + [OH], 87.8
trimethylsilyl: C[Si](C)(C)C(O)Cl, C[Si](C)(C)[CH]Cl + [OH], 89.3
acetyl: CC(=O)C(O)Cl, CC(=O)[CH]Cl + [OH], 89.7
dimethylphosphino: CP(C)C(O)Cl, CP(C)[CH]Cl + [OH], 90.6
mercapto: OC(S)Cl, [OH] + S[CH]Cl, 91.3
carbamoyl: NC(=O)C(O)Cl, NC(=O)[CH]Cl + [OH], 91.8
methylsulfonyl: CS(=O)(=O)C(O)Cl, CS(=O)(=O)[CH]Cl + [OH], 95.0
trifluoromethyl: OC(Cl)C(F)(F)F, [OH] + FC(F)(F)[CH]Cl, 95.2
difluoromethyl: OC(Cl)C(F)F, [OH] + FC(F)[CH]Cl, 96.1
cyanomethyl: N#CCC(O)Cl, N#CC[CH]Cl + [OH], 96.2
ethyl: CCC(O)Cl, CC[CH]Cl + [OH], 96.6
benzyl: OC(Cl)Cc1ccccc1, [OH] + Cl[CH]Cc1ccccc1, 97.2
propargyl: C#CCC(O)Cl, C#CC[CH]Cl + [OH], 97.3
acetoxy: CC(=O)OC(O)Cl, CC(=O)O[CH]Cl + [OH], 101.5